**Electron affinities of radicals (computed, gas phase, 298.15 K, from a machine-learned potential, ±1.9 kJ/mol)**

radical: anion | electron affinity (kJ/mol)
C=CC(=O)[CH]Br: C=CC(=O)[CH-]Br | 215.0
C=CC(=O)[CH]C(=O)O: C=CC(=O)[CH-]C(=O)O | 326.4
C=CC(=O)CC([O])=O: C=CC(=O)CC(=O)[O-] | 369.6
C=CC(=O)[CH]C(N)=O: C=CC(=O)[CH-]C(N)=O | 286.8
C=CC(=O)CC([NH])=O: C=CC(=O)CC([NH-])=O | 309.6
C=CC(=O)[CH]C1CCC1: C=CC(=O)[CH-]C1CCC1 | 190.7